Calculated tautomers (gas phase, 298.15 K, machine-learned potential, ±0.03 eV):

{"tautomer_a": "C#Cc1ncc(N(NCCN=O)C(=N)O)nn1", "tautomer_b": "C#Cc1ncc(N(NCC=NO)C(N)=O)nn1", "delta_h_a_to_b_ev": -1.376, "delta_g_a_to_b_ev": -1.370}
{"tautomer_a": "C#Cc1ncc(N(NCC=NO)C(=N)O)nn1", "tautomer_b": "C#Cc1ncc(N(NCC=NO)C(N)=O)nn1", "delta_h_a_to_b_ev": -0.634, "delta_g_a_to_b_ev": -0.660}
{"tautomer_a": "C#Cc1ncc(N(NCCN=O)C(N)=O)nn1", "tautomer_b": "C#Cc1ncc(N(NCC=NO)C(N)=O)nn1", "delta_h_a_to_b_ev": -0.652, "delta_g_a_to_b_ev": -0.649}